Calculated reaction thermochemistry (isolated molecules, 298.15 K, machine-learned potential, ±3 kJ/mol)

reaction,type,heat of reaction (kJ/mol),Gibbs energy of reaction (kJ/mol)
CCc1nccc(O)n1 + chlorine (ClCl) → Oc1ccnc(CCCl)n1 + hydrogen chloride (Cl),chlorination of a saturated carbon,-120,-116
CCc1nccc(O)n1 + chlorine (ClCl) → CCc1ncc(Cl)c(O)n1 + hydrogen chloride (Cl),chlorination of the aromatic ring,-108,-106
CCc1nccc(O)n1 + chlorine (ClCl) → CC(Cl)c1nccc(O)n1 + hydrogen chloride (Cl),chlorination of a saturated carbon,-120,-117
CCc1nccc(O)n1 + nitric acid (O[N+](=O)[O-]) → CCc1nc(O)cc([N+](=O)[O-])n1 + water (O),nitration of the aromatic ring with nitric acid,-112,-107
CCc1ncccn1 + nitric acid (O[N+](=O)[O-]) → CCc1ncc([N+](=O)[O-])cn1 + water (O),nitration of the aromatic ring with nitric acid,-112,-107
CCc1ncccn1 + chlorine (ClCl) → ClCCc1ncccn1 + hydrogen chloride (Cl),chlorination of a saturated carbon,-120,-117
CCc1ncccn1 + chlorine (ClCl) → CC(Cl)c1ncccn1 + hydrogen chloride (Cl),chlorination of a saturated carbon,-120,-117
CCc1ncccn1 + nitric acid (O[N+](=O)[O-]) → CCc1nccc([N+](=O)[O-])n1 + water (O),nitration of the aromatic ring with nitric acid,-114,-108
CN(C)c1ccncn1 + nitric acid (O[N+](=O)[O-]) → CN(C)c1cc([N+](=O)[O-])ncn1 + water (O),nitration of the aromatic ring with nitric acid,-120,-115
CN(C)c1ccncn1 + chlorine (ClCl) → CN(C)c1ccnc(Cl)n1 + hydrogen chloride (Cl),chlorination of the aromatic ring,-130,-129
CN(C)c1ccncn1 + nitric acid (O[N+](=O)[O-]) → CN(C)c1ccnc([N+](=O)[O-])n1 + water (O),nitration of the aromatic ring with nitric acid,-115,-111
CN(C)c1ccncn1 + chlorine (ClCl) → CN(C)c1cc(Cl)ncn1 + hydrogen chloride (Cl),chlorination of the aromatic ring,-131,-130